# Enthalpies of homolysis (calculated, gas phase, 298.15 K, from a machine-learned potential, ±0.5 kcal/mol)

## N#Cc1cc([N+](=O)[O-])no1

| bond | radicals formed | enthalpy of homolysis (kcal/mol) |
| --- | --- | --- |
| C-C | [C]#N + O=[N+]([O-])c1c[c]on1 | 132.6 |
| C-H | N#Cc1[c]c([N+](=O)[O-])no1 + [H] | 125.0 |
| C-N | N#Cc1c[c]no1 + O=[N+][O-] | 67.0 |

## CNC12CCNCCC1CC2

| bond | radicals formed | enthalpy of homolysis (kcal/mol) |
| --- | --- | --- |
| C-H | CNC12[CH]CC1CCNCC2 + [H] | 99.2 |
| C-H | CNC12C[CH]C1CCNCC2 + [H] | 98.5 |
| C-H | CNC12[CH]CNCCC1CC2 + [H] | 97.0 |
| C-H | CNC12CCNCC[C]1CC2 + [H] | 96.4 |
| C-H | CNC12CCNC[CH]C1CC2 + [H] | 96.2 |
| N-H | CNC12CC[N]CCC1CC2 + [H] | 94.2 |
| N-H | C[N]C12CCNCCC1CC2 + [H] | 93.4 |
| C-H | [CH2]NC12CCNCCC1CC2 + [H] | 91.5 |
| C-H | CNC12CCN[CH]CC1CC2 + [H] | 90.5 |
| C-H | CNC12C[CH]NCCC1CC2 + [H] | 89.7 |
| C-N | C[NH] + C1C[C]2CCC2CCN1 | 80.8 |
| C-N | [CH3] + [NH]C12CCNCCC1CC2 | 79.7 |

## FC(F)(F)OCCCCl

| bond | radicals formed | enthalpy of homolysis (kcal/mol) |
| --- | --- | --- |
| C-F | [F] + F[C](F)OCCCCl | 128.2 |
| C-O | F[C](F)F + [O]CCCCl | 105.0 |
| C-H | FC(F)(F)OC[CH]CCl + [H] | 100.3 |
| C-O | [O]C(F)(F)F + [CH2]CCCl | 99.8 |
| C-H | FC(F)(F)O[CH]CCCl + [H] | 99.6 |
| C-H | FC(F)(F)OCC[CH]Cl + [H] | 98.2 |
| C-C | [CH2]OC(F)(F)F + [CH2]CCl | 91.1 |
| C-C | [CH2]COC(F)(F)F + [CH2]Cl | 90.0 |
| C-Cl | [CH2]CCOC(F)(F)F + [Cl] | 85.2 |

## C=C(C)CN(C)C=CP(C)C

| bond | radicals formed | enthalpy of homolysis (kcal/mol) |
| --- | --- | --- |
| C-H | [CH]=C(C)CN(C)C=CP(C)C + [H] | 111.9 |
| C-H | C=C(C)CN(C)[C]=CP(C)C + [H] | 105.8 |
| C-H | C=C(C)CN(C)C=[C]P(C)C + [H] | 103.0 |
| C-C | C=[C]CN(C)C=CP(C)C + [CH3] | 100.9 |
| C-N | C=C(C)C[N]C + [CH]=CP(C)C | 97.9 |
| C-H | [CH2]P(C)C=CN(C)CC(=C)C + [H] | 97.2 |
| C-H | [CH2]N(C=CP(C)C)CC(=C)C + [H] | 91.4 |
| C-C | C=[C]C + [CH2]N(C)C=CP(C)C | 90.0 |
| C-P | [CH]=CN(C)CC(=C)C + C[P]C | 89.9 |
| C-H | [CH2]C(=C)CN(C)C=CP(C)C + [H] | 89.3 |
| C-H | C=C(C)[CH]N(C)C=CP(C)C + [H] | 83.2 |
| C-P | C=C(C)CN(C)C=C[P]C + [CH3] | 69.7 |
| C-N | C=C(C)C[N]C=CP(C)C + [CH3] | 69.2 |
| C-N | [CH2]C(=C)C + C[N]C=CP(C)C | 57.0 |